## Reaction enthalpies from bond strengths, computed (gas phase, 298.15 K, bond dissociation enthalpies in kJ/mol, ±2 kJ/mol)

C#Cc1cc(C)oc1C(=O)O + ClCl → Cc1cc(Cl)c(C(=O)O)o1 + C#CCl: ΔH -25.2 kJ/mol
  broken: C-C in C#Cc1cc(C)oc1C(=O)O 610.1, Cl-Cl in ClCl 242.0
  formed: C-Cl in Cc1cc(Cl)c(C(=O)O)o1 418.7, C-Cl in C#CCl 458.6

CC(C)c1ccc2cc(F)oc2c1 + CCl → CC(C)(C)c1ccc2cc(F)oc2c1 + Cl: ΔH -36.2 kJ/mol
  broken: C-H in CC(C)c1ccc2cc(F)oc2c1 361.4, C-Cl in CCl 349.7
  formed: C-C in CC(C)(C)c1ccc2cc(F)oc2c1 316.2, H-Cl in Cl 431.1

CC(=O)NCCCCCCl + S → SCCCl + CCCNC(C)=O: ΔH 22.4 kJ/mol
  broken: C-C in CC(=O)NCCCCCCl 377.3, S-H in S 380.5
  formed: C-S in SCCCl 311.2, C-H in CCCNC(C)=O 424.2

CC(=O)OCC(=O)Nc1cccc([N+](=O)[O-])c1 + Br → CC(=O)OCC(=O)Br + Nc1cccc([N+](=O)[O-])c1: ΔH 46.8 kJ/mol
  broken: C-N in CC(=O)OCC(=O)Nc1cccc([N+](=O)[O-])c1 361.7, Br-H in Br 364.7
  formed: C-Br in CC(=O)OCC(=O)Br 290.2, N-H in Nc1cccc([N+](=O)[O-])c1 389.4

CC(=O)C(C)=NO + C → CC(C)=O + CC=NO: ΔH 28.4 kJ/mol
  broken: C-C in CC(=O)C(C)=NO 378.3, C-H in C 438.0
  formed: C-C in CC(C)=O 352.2, C-H in CC=NO 435.7